Computed conformers (isolated molecules, atoms numbered as in the SMILES, hydrogens last, ±0.004 eV)

CC(=O)OCNC(=O)CB(O)O

{"conformer": "1", "shape": "C1-C2-O4-C5 179°; C2-O4-C5-N6 68°; O4-C5-N6-C7 91°; C5-N6-C7-O8 6°; N6-C7-C9-B10 140°; hydrogen bond O12-H···O8 1.89 Å", "relative_energy_ev": 0.000}
{"conformer": "2", "shape": "C1-C2-O4-C5 -178°; C2-O4-C5-N6 71°; O4-C5-N6-C7 78°; C5-N6-C7-O8 -170°; N6-C7-C9-B10 -175°; hydrogen bond O12-H···O8 1.82 Å", "relative_energy_ev": 0.097}
{"conformer": "3", "shape": "C1-C2-O4-C5 180°; C2-O4-C5-N6 68°; O4-C5-N6-C7 92°; C5-N6-C7-O8 6°; N6-C7-C9-B10 136°; hydrogen bond O12-H···O8 1.90 Å", "relative_energy_ev": 0.138}

CC(=O)OCNC(=O)CBr

{"conformer": "1", "shape": "C1-C2-O4-C5 -179°; C2-O4-C5-N6 -69°; O4-C5-N6-C7 -94°; C5-N6-C7-O8 -5°; N6-C7-C9-Br10 -9°", "relative_energy_ev": 0.000}
{"conformer": "2", "shape": "C1-C2-O4-C5 -180°; C2-O4-C5-N6 69°; O4-C5-N6-C7 95°; C5-N6-C7-O8 5°; N6-C7-C9-Br10 8°", "relative_energy_ev": 0.000}
{"conformer": "3", "shape": "C1-C2-O4-C5 -180°; C2-O4-C5-N6 70°; O4-C5-N6-C7 94°; C5-N6-C7-O8 4°; N6-C7-C9-Br10 1°", "relative_energy_ev": 0.001}
{"conformer": "4", "shape": "C1-C2-O4-C5 -178°; C2-O4-C5-N6 180°; O4-C5-N6-C7 -87°; C5-N6-C7-O8 -4°; N6-C7-C9-Br10 -2°", "relative_energy_ev": 0.107}
{"conformer": "5", "shape": "C1-C2-O4-C5 178°; C2-O4-C5-N6 -178°; O4-C5-N6-C7 86°; C5-N6-C7-O8 6°; N6-C7-C9-Br10 5°", "relative_energy_ev": 0.107}

CC(=O)OCNC(=O)CCO

{"conformer": "1", "shape": "C1-C2-O4-C5 -179°; C2-O4-C5-N6 -68°; O4-C5-N6-C7 -91°; C5-N6-C7-O8 -4°; N6-C7-C9-C10 -165°; hydrogen bond O11-H···O8 2.06 Å", "relative_energy_ev": 0.000}
{"conformer": "2", "shape": "C1-C2-O4-C5 179°; C2-O4-C5-N6 68°; O4-C5-N6-C7 88°; C5-N6-C7-O8 6°; N6-C7-C9-C10 46°; hydrogen bond N6-H···O11 2.01 Å", "relative_energy_ev": 0.068}
{"conformer": "3", "shape": "C1-C2-O4-C5 -178°; C2-O4-C5-N6 72°; O4-C5-N6-C7 78°; C5-N6-C7-O8 -170°; N6-C7-C9-C10 -176°; hydrogen bond O11-H···O8 2.09 Å", "relative_energy_ev": 0.085}
{"conformer": "4", "shape": "C1-C2-O4-C5 -178°; C2-O4-C5-N6 180°; O4-C5-N6-C7 -85°; C5-N6-C7-O8 -9°; N6-C7-C9-C10 165°; hydrogen bond O11-H···O8 2.08 Å", "relative_energy_ev": 0.124}
{"conformer": "5", "shape": "C1-C2-O4-C5 178°; C2-O4-C5-N6 -180°; O4-C5-N6-C7 87°; C5-N6-C7-O8 6°; N6-C7-C9-C10 -179°; hydrogen bond O11-H···O8 2.14 Å", "relative_energy_ev": 0.128}

CC(=O)OCNC(=O)CO

{"conformer": "1", "shape": "C1-C2-O4-C5 179°; C2-O4-C5-N6 68°; O4-C5-N6-C7 91°; C5-N6-C7-O8 7°; N6-C7-C9-O10 -179°; hydrogen bond O10-H···O8 2.00 Å", "relative_energy_ev": 0.000}
{"conformer": "2", "shape": "C1-C2-O4-C5 179°; C2-O4-C5-N6 -70°; O4-C5-N6-C7 -90°; C5-N6-C7-O8 -6°; N6-C7-C9-O10 9°", "relative_energy_ev": 0.053}
{"conformer": "3", "shape": "C1-C2-O4-C5 -178°; C2-O4-C5-N6 180°; O4-C5-N6-C7 -85°; C5-N6-C7-O8 -8°; N6-C7-C9-O10 178°; hydrogen bond O10-H···O8 2.01 Å", "relative_energy_ev": 0.128}
{"conformer": "4", "shape": "C1-C2-O4-C5 179°; C2-O4-C5-N6 -180°; O4-C5-N6-C7 91°; C5-N6-C7-O8 4°; N6-C7-C9-O10 13°", "relative_energy_ev": 0.152}

CC(=O)OCNC(=O)COS(=O)(=O)O

{"conformer": "1", "shape": "C1-C2-O4-C5 179°; C2-O4-C5-N6 67°; O4-C5-N6-C7 89°; C5-N6-C7-O8 8°; N6-C7-C9-O10 -165°; hydrogen bond O14-H···O8 1.69 Å", "relative_energy_ev": 0.000}
{"conformer": "2", "shape": "C1-C2-O4-C5 179°; C2-O4-C5-N6 -67°; O4-C5-N6-C7 -86°; C5-N6-C7-O8 -9°; N6-C7-C9-O10 176°; hydrogen bond O14-H···O8 1.70 Å", "relative_energy_ev": 0.001}
{"conformer": "3", "shape": "C1-C2-O4-C5 -177°; C2-O4-C5-N6 178°; O4-C5-N6-C7 -85°; C5-N6-C7-O8 -8°; N6-C7-C9-O10 161°; hydrogen bond O14-H···O8 1.69 Å", "relative_energy_ev": 0.149}
{"conformer": "4", "shape": "C1-C2-O4-C5 -180°; C2-O4-C5-N6 -179°; O4-C5-N6-C7 -174°; C5-N6-C7-O8 4°; N6-C7-C9-O10 -165°; hydrogen bond O14-H···O8 1.68 Å", "relative_energy_ev": 0.253}
{"conformer": "5", "shape": "C1-C2-O4-C5 179°; C2-O4-C5-N6 68°; O4-C5-N6-C7 94°; C5-N6-C7-O8 6°; N6-C7-C9-O10 2°", "relative_energy_ev": 0.264}

CC(=O)OCNC(=O)C[SiH3]

{"conformer": "1", "shape": "C1-C2-O4-C5 178°; C2-O4-C5-N6 68°; O4-C5-N6-C7 87°; C5-N6-C7-O8 6°; N6-C7-C9-Si10 -114°", "relative_energy_ev": 0.000}
{"conformer": "2", "shape": "C1-C2-O4-C5 180°; C2-O4-C5-N6 68°; O4-C5-N6-C7 92°; C5-N6-C7-O8 6°; N6-C7-C9-Si10 177°", "relative_energy_ev": 0.016}
{"conformer": "3", "shape": "C1-C2-O4-C5 -178°; C2-O4-C5-N6 72°; O4-C5-N6-C7 74°; C5-N6-C7-O8 -169°; N6-C7-C9-Si10 83°", "relative_energy_ev": 0.087}
{"conformer": "4", "shape": "C1-C2-O4-C5 -177°; C2-O4-C5-N6 72°; O4-C5-N6-C7 76°; C5-N6-C7-O8 -169°; N6-C7-C9-Si10 -178°", "relative_energy_ev": 0.096}
{"conformer": "5", "shape": "C1-C2-O4-C5 -176°; C2-O4-C5-N6 72°; O4-C5-N6-C7 69°; C5-N6-C7-O8 -171°; N6-C7-C9-Si10 -110°", "relative_energy_ev": 0.103}